Reaction thermochemistry, computed (gas phase, 298.15 K, machine-learned potential, ±0.6 kcal/mol)

reaction	heat of reaction (kcal/mol)	ΔG (kcal/mol)
CC(Cl)c1cc(C#N)n[nH]1 -> C=Cc1cc(C#N)n[nH]1 + hydrogen chloride (Cl)	13.3	2.4
CC(Br)c1cc(C#N)n[nH]1 -> C=Cc1cc(C#N)n[nH]1 + hydrogen bromide (Br)	15.7	4.7
C=Cc1cc(C(N)=O)n[nH]1 -> C=Cc1cc(C#N)n[nH]1 + water (O)	22.4	11.5
N#Cc1cc(CCO)[nH]n1 -> C=Cc1cc(C#N)n[nH]1 + water (O)	9.8	-1.7
N#Cc1cc(C(Br)CBr)[nH]n1 -> C=Cc1cc(C#N)n[nH]1 + bromine (BrBr)	24.1	12.6
N#Cc1cc(CCCl)[nH]n1 -> C=Cc1cc(C#N)n[nH]1 + hydrogen chloride (Cl)	13.4	2.4
CCc1cc(C#N)n[nH]1 -> C=Cc1cc(C#N)n[nH]1 + hydrogen ([H][H])	28.7	20.2
CCc1cc(C(C)(C)C)[nH]n1 -> C=Cc1cc(C(C)(C)C)[nH]n1 + hydrogen ([H][H])	27.5	19.2
CC(Br)c1cc(C(C)(C)C)[nH]n1 -> C=Cc1cc(C(C)(C)C)[nH]n1 + hydrogen bromide (Br)	16.3	5.5
CC(C)(C)c1cc(C2CC=CCC2)n[nH]1 -> C=Cc1cc(C(C)(C)C)[nH]n1 + 1,3-butadiene (C=CC=C)	37.2	22.5
C=Cc1cc(C(C)C)[nH]n1 + ethane (CC) -> C=Cc1cc(C(C)(C)C)[nH]n1 + methane (C)	-5.2	-3.6
CC(C)(C)c1cc(CCCl)n[nH]1 -> C=Cc1cc(C(C)(C)C)[nH]n1 + hydrogen chloride (Cl)	12.5	2.2
C=Cc1n[nH]c(C(C)(C)C)c1Cl + hydrogen chloride (Cl) -> C=Cc1cc(C(C)(C)C)[nH]n1 + chlorine (ClCl)	26.1	25.5
CC(C)(C)c1cc(CCBr)n[nH]1 -> C=Cc1cc(C(C)(C)C)[nH]n1 + hydrogen bromide (Br)	14.7	4.3
C=Cc1n[nH]c(C(C)=O)c1[N+](=O)[O-] + water (O) -> C=Cc1cc(C(C)=O)[nH]n1 + nitric acid (O[N+](=O)[O-])	22.3	20.4
C=Cc1cc(C(C)=NC)[nH]n1 + water (O) -> C=Cc1cc(C(C)=O)[nH]n1 + methylamine (CN)	1.7	0.6
CC(=O)c1cc(C2CC=CCC2)n[nH]1 -> C=Cc1cc(C(C)=O)[nH]n1 + 1,3-butadiene (C=CC=C)	37.5	22.8
CC(=O)c1cc(CCO)n[nH]1 -> C=Cc1cc(C(C)=O)[nH]n1 + water (O)	8.2	-3.4
CC(=O)c1cc(C(Br)CBr)n[nH]1 -> C=Cc1cc(C(C)=O)[nH]n1 + bromine (BrBr)	25.7	14.1
C=Cc1cc(C=O)[nH]n1 + ethane (CC) -> C=Cc1cc(C(C)=O)[nH]n1 + methane (C)	-10.6	-10.2
C=Cc1n[nH]c(C(C)=O)c1Cl + hydrogen chloride (Cl) -> C=Cc1cc(C(C)=O)[nH]n1 + chlorine (ClCl)	25.4	24.5
CC(=O)c1cc(C(C)O)n[nH]1 -> C=Cc1cc(C(C)=O)[nH]n1 + water (O)	9.5	-1.8
CC(C)c1cc(CCO)n[nH]1 -> C=Cc1cc(C(C)C)[nH]n1 + water (O)	8.9	-2.9
C=Cc1n[nH]c(C(C)C)c1Cl + hydrogen chloride (Cl) -> C=Cc1cc(C(C)C)[nH]n1 + chlorine (ClCl)	26.5	26.1
CC(C)c1cc(C(Br)CBr)n[nH]1 -> C=Cc1cc(C(C)C)[nH]n1 + bromine (BrBr)	26.4	14.9
CC(C)c1cc(C(C)O)n[nH]1 -> C=Cc1cc(C(C)C)[nH]n1 + water (O)	9.9	-1.3
C=Cc1n[nH]c(C(C)C)c1[N+](=O)[O-] + water (O) -> C=Cc1cc(C(C)C)[nH]n1 + nitric acid (O[N+](=O)[O-])	28.5	26.5
C=Cc1cc(C)[nH]n1 + propane (CCC) -> C=Cc1cc(C(C)C)[nH]n1 + methane (C)	-3.6	-1.2
CCc1cc(C(C)C)[nH]n1 -> C=Cc1cc(C(C)C)[nH]n1 + hydrogen ([H][H])	27.6	19.2
C=Cc1cc(CC)[nH]n1 + ethane (CC) -> C=Cc1cc(C(C)C)[nH]n1 + methane (C)	-4.0	-2.8
ethylene (C=C) + Cc1cc(C(C)C)n[nH]1 -> C=Cc1cc(C(C)C)n[nH]1 + methane (C)	-6.8	-5.4
CC(C)c1cc(C(C)Cl)[nH]n1 -> C=Cc1cc(C(C)C)n[nH]1 + hydrogen chloride (Cl)	13.7	2.6
CC(C)c1cc(CCO)[nH]n1 -> C=Cc1cc(C(C)C)n[nH]1 + water (O)	8.3	-3.2
C=Cc1cc(C(C)CCl)n[nH]1 + hydrogen chloride (Cl) -> C=Cc1cc(C(C)C)n[nH]1 + chlorine (ClCl)	28.9	28.3
CC(C)c1cc(CCBr)[nH]n1 -> C=Cc1cc(C(C)C)n[nH]1 + hydrogen bromide (Br)	14.8	3.6
C=Cc1[nH]nc(C(C)C)c1[N+](=O)[O-] + water (O) -> C=Cc1cc(C(C)C)n[nH]1 + nitric acid (O[N+](=O)[O-])	28.6	26.5
CC(C)c1cc(C2CC=CCC2)[nH]n1 -> C=Cc1cc(C(C)C)n[nH]1 + 1,3-butadiene (C=CC=C)	38.0	22.4
C=Cc1[nH]nc(C(C)C)c1Cl + hydrogen chloride (Cl) -> C=Cc1cc(C(C)C)n[nH]1 + chlorine (ClCl)	27.1	26.5
C=Cc1cc(C(Br)CBr)[nH]n1 -> C=Cc1cc(C=C)[nH]n1 + bromine (BrBr)	24.7	13.2
C=Cc1cc(C(C)Cl)[nH]n1 -> C=Cc1cc(C=C)[nH]n1 + hydrogen chloride (Cl)	13.7	2.7
C=Cc1cc(CC)[nH]n1 -> C=Cc1cc(C=C)[nH]n1 + hydrogen ([H][H])	28.0	19.5
C=Cc1n[nH]c(C=C)c1[N+](=O)[O-] + water (O) -> C=Cc1cc(C=C)[nH]n1 + nitric acid (O[N+](=O)[O-])	26.3	24.9
ethylene (C=C) + C=Cc1cc(C)[nH]n1 -> C=Cc1cc(C=C)[nH]n1 + methane (C)	-6.7	-5.3
C=Cc1cc(CCO)[nH]n1 -> C=Cc1cc(C=C)[nH]n1 + water (O)	8.6	-2.9
C=Cc1cc(CC)n[nH]1 -> C=Cc1cc(C=C)[nH]n1 + hydrogen ([H][H])	27.8	19.5
C=Cc1cc(C2CC=CCC2)n[nH]1 -> C=Cc1cc(C=C)[nH]n1 + 1,3-butadiene (C=CC=C)	37.3	22.7